A molecule relaxed and distorted: calculated positions (pm); atoms in the order of the SMILES, hydrogens last

C[S@@](=O)C[C@@](O)(C#N)[S@@](C)=O

Relaxed:
Positions:
C1 86.3 -233.4 -227.1
S2 -11.8 -93.6 -174.3
O3 -148.9 -145.8 -144.6
C4 66.5 -75.6 -11.7
C5 -19.2 14.3 77.7
O6 -148.1 -32.2 100.2
C7 49.5 31.9 206.0
N8 105.4 49.8 305.7
S9 -29.9 181.2 -8.6
C10 -98.7 271.3 130.0
O11 109.0 227.7 -29.4
H12 49.2 -262.3 -325.2
H13 190.5 -202.7 -234.2
H14 73.2 -314.8 -156.1
H15 73.7 -174.5 33.8
H16 165.1 -31.2 -25.5
H17 -177.0 -77.8 18.6
H18 -122.7 370.5 92.6
H19 -188.7 220.2 163.4
H20 -23.7 277.0 208.7

1015 zJ higher:
Positions:
C1 77.5 -231.0 -215.4
S2 -18.5 -95.3 -162.6
O3 -143.5 -164.9 -147.5
C4 83.5 -65.6 -2.2
C5 -1.0 7.7 62.7
O6 -156.5 -25.7 108.3
C7 52.3 20.8 195.6
N8 104.3 48.0 305.8
S9 -32.4 183.9 -4.0
C10 -99.3 269.9 130.3
O11 101.1 224.3 -19.6
H12 33.4 -262.1 -323.4
H13 180.6 -203.5 -230.0
H14 68.9 -312.3 -159.6
H15 67.7 -173.0 36.8
H16 160.1 -38.0 -30.9
H17 -169.9 -76.2 15.5
H18 -130.6 359.2 99.7
H19 -181.6 228.2 170.4
H20 -29.0 274.1 200.6